Calculated forces (±0.009 eV/Å), one bond to hydrogen stretched or pressed. Atoms in the order of the SMILES, hydrogens last

| molecule | bond | relaxed length (Å) | length (Å) | force on H, away from its neighbour (eV/Å) | energy above the relaxed shape (eV) |
| --- | --- | --- | --- | --- | --- |
| O=C(O)[C@H]1CC[C@H](O)CC1 | O8–H18 | 0.95 | 1.14 | -5.19 | 0.62 |
| Cc1ccc(/C=C\C=N\[C@@H]2CO2)cc1 | C1–H16 | 1.09 | 0.96 | 6.39 | 0.37 |
| O=C1C[C@@H]1CF | C4–H9 | 1.08 | 0.95 | 6.58 | 0.38 |
| C=C/C=C(/CO)C(=O)OC(C)=O | C11–H21 | 1.09 | 1.42 | -4.66 | 1.03 |